**Tautomeric equilibria (computed, isolated molecules, 298.15 K, ±0.03 eV)**

tautomer A	tautomer B	ΔH (A to B) (eV)	ΔG (A to B) (eV)	B at equilibrium (%)
CC(=O)Nc1cccc(C(=O)CC=O)c1	CC(=O)Nc1cccc(C(O)=CC=O)c1	-0.180	-0.131	>99
CC(=O)Nc1cccc(C(=O)CC=O)c1	C=C(O)Nc1cccc(C(O)=CC=O)c1	0.875	0.951	<1
CC(=O)Nc1cccc(C(=O)CC=O)c1	C=C(O)Nc1cccc(C(=O)C=CO)c1	0.854	0.926	<1
CC(=O)Nc1cccc(C(=O)CC=O)c1	CC(O)=Nc1cccc(C(=O)CC=O)c1	0.391	0.426	<1
CC(=O)Nc1cccc(C(=O)CCN)c1	C=C(O)Nc1cccc(C(=O)CCN)c1	1.088	1.121	<1
CC(=O)Nc1cccc(C(=O)CCN)c1	CC(O)=Nc1cccc(C(O)=CCN)c1	0.801	0.838	<1
CC(=O)Nc1cccc(C(=O)CCN)c1	CC(O)=Nc1cccc(C(=O)CCN)c1	0.455	0.473	<1
CC(=O)Nc1cccc(C(=O)CCN)c1	C=C(O)Nc1cccc(C(O)=CCN)c1	1.390	1.425	<1
CC(=O)Nc1cccc(C(=O)CCl)c1	CC(O)=Nc1cccc(C(O)=CCl)c1	0.709	0.737	<1
CC(=O)Nc1cccc(C(=O)CCl)c1	CC(=O)Nc1cccc(C(O)=CCl)c1	0.274	0.276	<1
CC(=O)Nc1cccc(C(=O)CCl)c1	CC(O)=Nc1cccc(C(=O)CCl)c1	0.418	0.441	<1
CC(=O)Nc1cccc(C(=O)CCl)c1	C=C(O)Nc1cccc(C(=O)CCl)c1	1.045	1.067	<1
CC(=O)Nc1cccc(C(=O)CF)c1	C=C(O)Nc1cccc(C(O)=CF)c1	1.405	1.437	<1
CC(=O)Nc1cccc(C(=O)CF)c1	CC(=O)Nc1cccc(C(O)=CF)c1	0.348	0.357	<1
CC(=O)Nc1cccc(C(=O)CF)c1	CC(O)=Nc1cccc(C(=O)CF)c1	0.424	0.447	<1
CC(=O)Nc1cccc(C(=O)CF)c1	C=C(O)Nc1cccc(C(=O)CF)c1	1.056	1.084	<1
CC(=O)Nc1cccc(C(=O)CN(C)C)c1	CC(O)=Nc1cccc(C(=O)CN(C)C)c1	0.437	0.462	<1
CC(=O)Nc1cccc(C(=O)CN(C)C)c1	CC(O)=Nc1cccc(C(O)=CN(C)C)c1	0.678	0.683	<1
CC(=O)Nc1cccc(C(=O)CN(C)C)c1	C=C(O)Nc1cccc(C(O)=CN(C)C)c1	1.285	1.300	<1
CC(=O)Nc1cccc(C(=O)CN(C)C)c1	C=C(O)Nc1cccc(C(=O)CN(C)C)c1	1.020	1.048	<1
CC(=O)Nc1cccc(C(=O)CN)c1	CC(O)=Nc1cccc(C(O)C=N)c1	0.853	0.913	<1
CC(=O)Nc1cccc(C(=O)CN)c1	CC(O)=Nc1cccc(C(O)=CN)c1	0.739	0.786	<1
CC(=O)Nc1cccc(C(=O)CN)c1	CC(=O)Nc1cccc(C(O)C=N)c1	0.380	0.416	<1
CC(=O)Nc1cccc(C(=O)CN)c1	CC(=O)Nc1cccc(C(O)=CN)c1	0.322	0.337	<1
CC(=O)Nc1cccc(C(=O)COC(C)=O)c1	C=C(O)OCC(=O)c1cccc(N=C(C)O)c1	1.602	1.659	<1
CC(=O)Nc1cccc(C(=O)COC(C)=O)c1	C=C(O)Nc1cccc(C(=O)COC(C)=O)c1	1.084	1.111	<1
CC(=O)Nc1cccc(C(=O)COC(C)=O)c1	C=C(O)Nc1cccc(C(O)=COC(C)=O)c1	1.456	1.458	<1
CC(=O)Nc1cccc(C(=O)COC(C)=O)c1	C=C(O)OC=C(O)c1cccc(NC(C)=O)c1	1.616	1.621	<1
CC(=O)Nc1cccc(C(=O)C[N+](=O)[O-])c1	CC(=O)Nc1cccc(C(O)=C=[N+]([O-])O)c1	1.976	1.960	<1
CC(=O)Nc1cccc(C(=O)C[N+](=O)[O-])c1	CC(O)=Nc1cccc(C(O)=C=[N+]([O-])O)c1	2.441	2.448	<1
CC(=O)Nc1cccc(C(=O)C[N+](=O)[O-])c1	CC(=O)Nc1cccc(C(=O)C=[N+]([O-])O)c1	0.132	0.184	<1
CC(=O)Nc1cccc(C(=O)C[N+](=O)[O-])c1	C=C(O)Nc1cccc(C(=O)C=[N+]([O-])O)c1	1.218	1.301	<1